## Effects of one substituent, computed (isolated molecules, 298.15 K, ±0.6 kcal/mol)

### Bond dissociation enthalpy

{"substituent": "cyclopropyl", "molecule": "CS(=O)(=O)CNc1cccc(C2CC2)c1", "product": "CS(=O)(=O)[CH]Nc1cccc(C2CC2)c1 + [H]", "bond_dissociation_enthalpy_kcal_per_mol": 86.7}
{"substituent": "acetamido", "molecule": "CC(=O)Nc1cccc(NCS(C)(=O)=O)c1", "product": "CC(=O)Nc1cccc(N[CH]S(C)(=O)=O)c1 + [H]", "bond_dissociation_enthalpy_kcal_per_mol": 86.8}
{"substituent": "acetoxy", "molecule": "CC(=O)Oc1cccc(NCS(C)(=O)=O)c1", "product": "CC(=O)Oc1cccc(N[CH]S(C)(=O)=O)c1 + [H]", "bond_dissociation_enthalpy_kcal_per_mol": 87.0}
{"substituent": "aminomethyl", "molecule": "CS(=O)(=O)CNc1cccc(CN)c1", "product": "CS(=O)(=O)[CH]Nc1cccc(CN)c1 + [H]", "bond_dissociation_enthalpy_kcal_per_mol": 87.1}
{"substituent": "methoxycarbonyl", "molecule": "COC(=O)c1cccc(NCS(C)(=O)=O)c1", "product": "COC(=O)c1cccc(N[CH]S(C)(=O)=O)c1 + [H]", "bond_dissociation_enthalpy_kcal_per_mol": 87.5}
{"substituent": "hydroxymethyl", "molecule": "CS(=O)(=O)CNc1cccc(CO)c1", "product": "CS(=O)(=O)[CH]Nc1cccc(CO)c1 + [H]", "bond_dissociation_enthalpy_kcal_per_mol": 87.6}
{"substituent": "hydroxy", "molecule": "CS(=O)(=O)CNc1cccc(O)c1", "product": "CS(=O)(=O)[CH]Nc1cccc(O)c1 + [H]", "bond_dissociation_enthalpy_kcal_per_mol": 87.7}
{"substituent": "H", "molecule": "CS(=O)(=O)CNc1ccccc1", "product": "CS(=O)(=O)[CH]Nc1ccccc1 + [H]", "bond_dissociation_enthalpy_kcal_per_mol": 87.7}
{"substituent": "methyl", "molecule": "Cc1cccc(NCS(C)(=O)=O)c1", "product": "Cc1cccc(N[CH]S(C)(=O)=O)c1 + [H]", "bond_dissociation_enthalpy_kcal_per_mol": 87.7}
{"substituent": "methylsulfonyl", "molecule": "CS(=O)(=O)CNc1cccc(S(C)(=O)=O)c1", "product": "CS(=O)(=O)[CH]Nc1cccc(S(C)(=O)=O)c1 + [H]", "bond_dissociation_enthalpy_kcal_per_mol": 87.7}
{"substituent": "ethyl", "molecule": "CCc1cccc(NCS(C)(=O)=O)c1", "product": "CCc1cccc(N[CH]S(C)(=O)=O)c1 + [H]", "bond_dissociation_enthalpy_kcal_per_mol": 87.7}
{"substituent": "isopropyl", "molecule": "CC(C)c1cccc(NCS(C)(=O)=O)c1", "product": "CC(C)c1cccc(N[CH]S(C)(=O)=O)c1 + [H]", "bond_dissociation_enthalpy_kcal_per_mol": 87.8}
{"substituent": "vinyl", "molecule": "C=Cc1cccc(NCS(C)(=O)=O)c1", "product": "C=Cc1cccc(N[CH]S(C)(=O)=O)c1 + [H]", "bond_dissociation_enthalpy_kcal_per_mol": 87.8}
{"substituent": "amino", "molecule": "CS(=O)(=O)CNc1cccc(N)c1", "product": "CS(=O)(=O)[CH]Nc1cccc(N)c1 + [H]", "bond_dissociation_enthalpy_kcal_per_mol": 87.8}
{"substituent": "tert-butyl", "molecule": "CC(C)(C)c1cccc(NCS(C)(=O)=O)c1", "product": "CC(C)(C)c1cccc(N[CH]S(C)(=O)=O)c1 + [H]", "bond_dissociation_enthalpy_kcal_per_mol": 87.8}
{"substituent": "methoxy", "molecule": "COc1cccc(NCS(C)(=O)=O)c1", "product": "COc1cccc(N[CH]S(C)(=O)=O)c1 + [H]", "bond_dissociation_enthalpy_kcal_per_mol": 87.8}
{"substituent": "phenyl", "molecule": "CS(=O)(=O)CNc1cccc(-c2ccccc2)c1", "product": "CS(=O)(=O)[CH]Nc1cccc(-c2ccccc2)c1 + [H]", "bond_dissociation_enthalpy_kcal_per_mol": 87.9}
{"substituent": "dimethylamino", "molecule": "CN(C)c1cccc(NCS(C)(=O)=O)c1", "product": "CN(C)c1cccc(N[CH]S(C)(=O)=O)c1 + [H]", "bond_dissociation_enthalpy_kcal_per_mol": 87.9}
{"substituent": "fluoro", "molecule": "CS(=O)(=O)CNc1cccc(F)c1", "product": "CS(=O)(=O)[CH]Nc1cccc(F)c1 + [H]", "bond_dissociation_enthalpy_kcal_per_mol": 88.0}
{"substituent": "mercapto", "molecule": "CS(=O)(=O)CNc1cccc(S)c1", "product": "CS(=O)(=O)[CH]Nc1cccc(S)c1 + [H]", "bond_dissociation_enthalpy_kcal_per_mol": 88.0}
{"substituent": "methylthio", "molecule": "CSc1cccc(NCS(C)(=O)=O)c1", "product": "CSc1cccc(N[CH]S(C)(=O)=O)c1 + [H]", "bond_dissociation_enthalpy_kcal_per_mol": 88.0}
{"substituent": "ethynyl", "molecule": "C#Cc1cccc(NCS(C)(=O)=O)c1", "product": "C#Cc1cccc(N[CH]S(C)(=O)=O)c1 + [H]", "bond_dissociation_enthalpy_kcal_per_mol": 88.0}
{"substituent": "chloro", "molecule": "CS(=O)(=O)CNc1cccc(Cl)c1", "product": "CS(=O)(=O)[CH]Nc1cccc(Cl)c1 + [H]", "bond_dissociation_enthalpy_kcal_per_mol": 88.1}
{"substituent": "bromo", "molecule": "CS(=O)(=O)CNc1cccc(Br)c1", "product": "CS(=O)(=O)[CH]Nc1cccc(Br)c1 + [H]", "bond_dissociation_enthalpy_kcal_per_mol": 88.1}
{"substituent": "cyano", "molecule": "CS(=O)(=O)CNc1cccc(C#N)c1", "product": "CS(=O)(=O)[CH]Nc1cccc(C#N)c1 + [H]", "bond_dissociation_enthalpy_kcal_per_mol": 88.2}
{"substituent": "formyl", "molecule": "CS(=O)(=O)CNc1cccc(C=O)c1", "product": "CS(=O)(=O)[CH]Nc1cccc(C=O)c1 + [H]", "bond_dissociation_enthalpy_kcal_per_mol": 88.2}
{"substituent": "acetyl", "molecule": "CC(=O)c1cccc(NCS(C)(=O)=O)c1", "product": "CC(=O)c1cccc(N[CH]S(C)(=O)=O)c1 + [H]", "bond_dissociation_enthalpy_kcal_per_mol": 88.3}
{"substituent": "trifluoromethyl", "molecule": "CS(=O)(=O)CNc1cccc(C(F)(F)F)c1", "product": "CS(=O)(=O)[CH]Nc1cccc(C(F)(F)F)c1 + [H]", "bond_dissociation_enthalpy_kcal_per_mol": 88.3}
{"substituent": "nitro", "molecule": "CS(=O)(=O)CNc1cccc([N+](=O)[O-])c1", "product": "CS(=O)(=O)[CH]Nc1cccc([N+](=O)[O-])c1 + [H]", "bond_dissociation_enthalpy_kcal_per_mol": 88.4}
{"substituent": "carboxy", "molecule": "CS(=O)(=O)CNc1cccc(C(=O)O)c1", "product": "CS(=O)(=O)[CH]Nc1cccc(C(=O)O)c1 + [H]", "bond_dissociation_enthalpy_kcal_per_mol": 88.4}
{"substituent": "carbamoyl", "molecule": "CS(=O)(=O)CNc1cccc(C(N)=O)c1", "product": "CS(=O)(=O)[CH]Nc1cccc(C(N)=O)c1 + [H]", "bond_dissociation_enthalpy_kcal_per_mol": 88.6}

{"substituent": "dimethylamino", "molecule": "CN(C)c1c[nH]c(C#N)n1", "product": "CN(C)C1=C[N]C(C#N)=N1 + [H]", "bond_dissociation_enthalpy_kcal_per_mol": 78.5}
{"substituent": "amino", "molecule": "N#Cc1nc(N)c[nH]1", "product": "N#CC1=NC(N)=C[N]1 + [H]", "bond_dissociation_enthalpy_kcal_per_mol": 81.8}
{"substituent": "methoxy", "molecule": "COc1c[nH]c(C#N)n1", "product": "COC1=C[N]C(C#N)=N1 + [H]", "bond_dissociation_enthalpy_kcal_per_mol": 84.8}
{"substituent": "methylthio", "molecule": "CSc1c[nH]c(C#N)n1", "product": "CSC1=C[N]C(C#N)=N1 + [H]", "bond_dissociation_enthalpy_kcal_per_mol": 84.9}
{"substituent": "hydroxy", "molecule": "N#Cc1nc(O)c[nH]1", "product": "N#CC1=NC(O)=C[N]1 + [H]", "bond_dissociation_enthalpy_kcal_per_mol": 87.1}
{"substituent": "mercapto", "molecule": "N#Cc1nc(S)c[nH]1", "product": "N#CC1=NC(S)=C[N]1 + [H]", "bond_dissociation_enthalpy_kcal_per_mol": 88.1}
{"substituent": "acetamido", "molecule": "CC(=O)Nc1c[nH]c(C#N)n1", "product": "CC(=O)NC1=C[N]C(C#N)=N1 + [H]", "bond_dissociation_enthalpy_kcal_per_mol": 89.0}
{"substituent": "cyclopropyl", "molecule": "N#Cc1nc(C2CC2)c[nH]1", "product": "N#CC1=NC(C2CC2)=C[N]1 + [H]", "bond_dissociation_enthalpy_kcal_per_mol": 89.2}
{"substituent": "phenyl", "molecule": "N#Cc1nc(-c2ccccc2)c[nH]1", "product": "N#CC1=NC(c2ccccc2)=C[N]1 + [H]", "bond_dissociation_enthalpy_kcal_per_mol": 90.2}
{"substituent": "vinyl", "molecule": "C=Cc1c[nH]c(C#N)n1", "product": "C=CC1=C[N]C(C#N)=N1 + [H]", "bond_dissociation_enthalpy_kcal_per_mol": 91.2}
{"substituent": "acetoxy", "molecule": "CC(=O)Oc1c[nH]c(C#N)n1", "product": "CC(=O)OC1=C[N]C(C#N)=N1 + [H]", "bond_dissociation_enthalpy_kcal_per_mol": 92.4}
{"substituent": "fluoro", "molecule": "N#Cc1nc(F)c[nH]1", "product": "N#CC1=NC(F)=C[N]1 + [H]", "bond_dissociation_enthalpy_kcal_per_mol": 92.5}
{"substituent": "chloro", "molecule": "N#Cc1nc(Cl)c[nH]1", "product": "N#CC1=NC(Cl)=C[N]1 + [H]", "bond_dissociation_enthalpy_kcal_per_mol": 93.1}
{"substituent": "benzyl", "molecule": "N#Cc1nc(Cc2ccccc2)c[nH]1", "product": "N#CC1=NC(Cc2ccccc2)=C[N]1 + [H]", "bond_dissociation_enthalpy_kcal_per_mol": 93.3}
{"substituent": "bromo", "molecule": "N#Cc1nc(Br)c[nH]1", "product": "N#CC1=NC(Br)=C[N]1 + [H]", "bond_dissociation_enthalpy_kcal_per_mol": 93.3}
{"substituent": "ethynyl", "molecule": "C#Cc1c[nH]c(C#N)n1", "product": "C#CC1=C[N]C(C#N)=N1 + [H]", "bond_dissociation_enthalpy_kcal_per_mol": 93.7}
{"substituent": "aminomethyl", "molecule": "N#Cc1nc(CN)c[nH]1", "product": "N#CC1=NC(CN)=C[N]1 + [H]", "bond_dissociation_enthalpy_kcal_per_mol": 94.0}
{"substituent": "ethyl", "molecule": "CCc1c[nH]c(C#N)n1", "product": "CCC1=C[N]C(C#N)=N1 + [H]", "bond_dissociation_enthalpy_kcal_per_mol": 94.0}
{"substituent": "isopropyl", "molecule": "CC(C)c1c[nH]c(C#N)n1", "product": "CC(C)C1=C[N]C(C#N)=N1 + [H]", "bond_dissociation_enthalpy_kcal_per_mol": 94.1}
{"substituent": "tert-butyl", "molecule": "CC(C)(C)c1c[nH]c(C#N)n1", "product": "CC(C)(C)C1=C[N]C(C#N)=N1 + [H]", "bond_dissociation_enthalpy_kcal_per_mol": 94.2}
{"substituent": "hydroxymethyl", "molecule": "N#Cc1nc(CO)c[nH]1", "product": "N#CC1=NC(CO)=C[N]1 + [H]", "bond_dissociation_enthalpy_kcal_per_mol": 94.3}
{"substituent": "H", "molecule": "N#Cc1ncc[nH]1", "product": "N#CC1=NC=C[N]1 + [H]", "bond_dissociation_enthalpy_kcal_per_mol": 96.9}
{"substituent": "acetyl", "molecule": "CC(=O)c1c[nH]c(C#N)n1", "product": "CC(=O)C1=C[N]C(C#N)=N1 + [H]", "bond_dissociation_enthalpy_kcal_per_mol": 98.1}
{"substituent": "carbamoyl", "molecule": "N#Cc1nc(C(N)=O)c[nH]1", "product": "N#CC1=NC(C(N)=O)=C[N]1 + [H]", "bond_dissociation_enthalpy_kcal_per_mol": 98.2}
{"substituent": "methoxycarbonyl", "molecule": "COC(=O)c1c[nH]c(C#N)n1", "product": "COC(=O)C1=C[N]C(C#N)=N1 + [H]", "bond_dissociation_enthalpy_kcal_per_mol": 98.8}
{"substituent": "formyl", "molecule": "N#Cc1nc(C=O)c[nH]1", "product": "N#CC1=NC(C=O)=C[N]1 + [H]", "bond_dissociation_enthalpy_kcal_per_mol": 98.9}
{"substituent": "cyano", "molecule": "N#Cc1c[nH]c(C#N)n1", "product": "N#CC1=C[N]C(C#N)=N1 + [H]", "bond_dissociation_enthalpy_kcal_per_mol": 99.0}
{"substituent": "methylsulfonyl", "molecule": "CS(=O)(=O)c1c[nH]c(C#N)n1", "product": "CS(=O)(=O)C1=C[N]C(C#N)=N1 + [H]", "bond_dissociation_enthalpy_kcal_per_mol": 99.3}
{"substituent": "carboxy", "molecule": "N#Cc1nc(C(=O)O)c[nH]1", "product": "N#CC1=NC(C(=O)O)=C[N]1 + [H]", "bond_dissociation_enthalpy_kcal_per_mol": 99.8}
{"substituent": "trifluoromethyl", "molecule": "N#Cc1nc(C(F)(F)F)c[nH]1", "product": "N#CC1=NC(C(F)(F)F)=C[N]1 + [H]", "bond_dissociation_enthalpy_kcal_per_mol": 100.7}
{"substituent": "nitro", "molecule": "N#Cc1nc([N+](=O)[O-])c[nH]1", "product": "N#CC1=NC([N+](=O)[O-])=C[N]1 + [H]", "bond_dissociation_enthalpy_kcal_per_mol": 100.8}

### Deprotonation enthalpy

{"substituent": "nitro", "molecule": "CC(CCc1ccccc1)[N+](=O)[O-]", "product": "C[C-](CCc1ccccc1)[N+](=O)[O-]", "deprotonation_enthalpy_kcal_per_mol": 352.7}
{"substituent": "formyl", "molecule": "CC(C=O)CCc1ccccc1", "product": "C[C-](C=O)CCc1ccccc1", "deprotonation_enthalpy_kcal_per_mol": 360.0}
{"substituent": "acetyl", "molecule": "CC(=O)C(C)CCc1ccccc1", "product": "CC(=O)[C-](C)CCc1ccccc1", "deprotonation_enthalpy_kcal_per_mol": 364.8}
{"substituent": "carboxy", "molecule": "CC(CCc1ccccc1)C(=O)O", "product": "C[C-](CCc1ccccc1)C(=O)O", "deprotonation_enthalpy_kcal_per_mol": 365.5}
{"substituent": "methylsulfonyl", "molecule": "CC(CCc1ccccc1)S(C)(=O)=O", "product": "C[C-](CCc1ccccc1)S(C)(=O)=O", "deprotonation_enthalpy_kcal_per_mol": 368.1}
{"substituent": "methoxycarbonyl", "molecule": "COC(=O)C(C)CCc1ccccc1", "product": "COC(=O)[C-](C)CCc1ccccc1", "deprotonation_enthalpy_kcal_per_mol": 369.2}
{"substituent": "carbamoyl", "molecule": "CC(CCc1ccccc1)C(N)=O", "product": "C[C-](CCc1ccccc1)C(N)=O", "deprotonation_enthalpy_kcal_per_mol": 372.4}
{"substituent": "cyano", "molecule": "CC(C#N)CCc1ccccc1", "product": "C[C-](C#N)CCc1ccccc1", "deprotonation_enthalpy_kcal_per_mol": 373.3}